## Calculated enthalpies of isomers (isolated molecules, 298.15 K)

### C9H16O (±0.5 kcal/mol)

isomer,ΔH relative to the lowest isomer listed (kcal/mol)
C[C@H]1CCCC[C@H](C=O)C1,0.0
CC(C)CC(=O)CC1CC1,13.9
CC(C)C/C(O)=C/C1CC1,22.3
CC(C)(C)/C=C/C[C@H]1CO1,32.9

### C6H12BrCl (±0.4 kcal/mol)

isomer,ΔH relative to the lowest isomer listed (kcal/mol)
CC(C)[C@H](Br)CCCl,0.0
CC[C@H](Br)CCCCl,0.6
CC(C)CC[C@H](Cl)Br,4.8
CC(C)(C)C[C@H](Cl)Br,4.9

### C3H5NO2S (±0.17 kcal/mol)

isomer,ΔH relative to the lowest isomer listed (kcal/mol)
CS/C=C\[N+](=O)[O-],0.0
CS/C=C/[N+](=O)[O-],0.6